# Enthalpies of isomers of C12H12N4O5 (computed, isolated molecules, 298.15 K, ±0.04 eV)

| isomer | enthalpy above the lowest of these (eV) |
| --- | --- |
| CC(=O)COc1cccc(NO)c1NC(=O)c1ncon1 | 4.080 |
| CC(=O)[C@@](O)(NC(=O)c1cc[nH]c1)c1c[nH]c(C(=O)O)n1 | 0.000 |